Geometry (computed, isolated molecules, Å, at the energy minimum)

33
C10H20N2O
H -0.401 2.187 -0.834
H -2.429 -1.524 2.861
H -0.638 0.952 3.378
H 0.485 -0.614 -3.319
H -1.686 0.391 -1.723
H 1.219 -1.785 -1.260
H -0.524 -1.920 -1.552
C 1.518 0.852 -2.105
H 2.394 0.618 -2.709
H -2.167 -2.095 0.126
H 0.676 -2.278 0.980
H 1.510 2.911 -2.109
C -0.904 0.770 -2.378
H -0.532 1.133 1.635
H -0.075 -1.467 3.138
C -0.489 -0.876 2.311
C -0.153 -1.565 0.972
C -1.573 -2.164 1.037
C -0.132 0.581 2.484
H 1.613 1.841 2.744
C 1.372 0.789 2.600
H 1.799 0.811 -1.046
N 0.960 2.150 -2.483
H 1.784 0.235 3.445
H -1.297 0.836 -3.391
C 0.356 -0.128 -2.352
H -1.568 -3.196 1.396
H 1.876 0.449 1.695
O 0.029 -0.619 -0.047
H -0.981 2.964 -2.325
C 0.280 -1.217 -1.304
C -0.395 2.135 -1.930
N -1.924 -1.158 2.066

Structure: CC[C@H]1NC[C@H]1OC[C@H]1CCNC1

33
C10H20N2O
H -0.332 3.016 -2.055
H -2.095 3.277 0.093
C 1.441 -1.750 0.924
H -0.165 -1.373 -2.166
N -1.981 2.641 -0.685
H 3.393 -1.194 1.796
H 1.521 -2.688 1.473
H 2.352 -0.703 -1.779
C -0.039 -1.216 -1.087
H 0.176 2.663 -0.381
H 2.659 0.029 0.752
H 2.729 -2.407 -2.049
H -1.639 -0.181 1.264
C -2.052 1.203 -0.312
H -3.812 0.900 1.833
H -3.024 2.467 1.964
H -2.632 1.194 3.109
C 2.802 -1.043 0.895
H -0.802 1.347 1.423
C -2.868 1.393 2.066
H -1.175 0.687 -2.265
O 0.206 0.157 -0.836
C -0.580 2.472 -1.146
C 2.456 -1.673 -1.293
H 0.669 -1.144 1.396
H -0.969 -1.526 -0.595
C -1.759 0.899 1.146
H 0.890 -3.075 -0.713
C -0.847 0.973 -1.262
C 1.132 -2.021 -0.565
N 3.507 -1.567 -0.278
H 3.837 -2.500 -0.058
H -2.997 0.741 -0.608

Structure: CC[C@H]1NC[C@H]1OC[C@@H]1CCNC1

33
C10H20N2O
H 2.803 -2.479 -2.706
H -2.720 3.698 1.807
H 1.208 -2.676 -0.784
C 1.958 -1.878 -0.839
H -2.843 1.177 2.944
H -1.305 1.997 2.699
H 2.944 -0.728 1.804
C 1.491 -0.723 0.051
H 3.292 -3.049 0.317
O 0.107 -0.627 0.217
C -2.867 2.707 1.383
H -2.202 -0.418 1.308
C 1.110 -1.194 -3.093
H 1.378 -0.969 -4.123
H 3.079 -0.800 -2.283
N -2.217 2.589 0.081
H 1.701 -2.016 1.781
H 0.631 -0.312 -2.667
C 2.334 -1.367 1.168
C 2.330 -1.594 -2.274
H -1.591 0.897 -1.028
N 3.085 -2.082 0.107
H -2.693 3.122 -0.634
H 1.912 0.236 -0.274
C -1.751 0.557 1.129
H -3.254 0.790 -0.415
H 0.368 -1.994 -3.103
C -2.241 1.155 -0.194
H -3.947 2.511 1.326
C -2.183 1.599 2.188
H 0.106 0.135 2.137
C -0.247 0.394 1.132
H 0.222 1.342 0.839

Structure: CC[C@H]1NC[C@@H]1OC[C@H]1CCNC1